# Computed vibrations (isolated molecules, harmonic)

## Cc1ccc(C[C@@H](CC#N)CC=O)cc1, C13H15NO

Frequencies (harmonic, cm-1): 17, 33, 42, 48, 61, 107, 132, 149, 178, 210, 252, 296, 319, 375, 380, 390, 411, 416, 493, 549, 599, 651, 693, 727, 738, 760, 820, 836, 855, 858, 888, 920, 936, 965, 986, 989, 1007, 1040, 1055, 1065, 1103, 1128, 1144, 1186, 1204, 1221, 1233, 1246, 1262, 1288, 1320, 1339, 1353, 1370, 1384, 1407, 1418, 1422, 1445, 1456, 1482, 1494, 1497, 1502, 1556, 1623, 1666, 1777, 2290, 2938, 3018, 3031, 3039, 3050, 3062, 3074, 3082, 3106, 3126, 3128, 3160, 3168, 3180, 3184
Zero-point energy: 156.4 kcal/mol
Entropy at 298.15 K (vibrations below 60 cm^-1 counted as 60): 522.2 J/(mol K)
Rotational constants (GHz): 1.168, 0.308, 0.273

## ClCBCc1ccccc1, C8H10BCl

Frequencies (harmonic, cm-1): 32, 67, 77, 149, 174, 236, 347, 410, 461, 496, 530, 586, 627, 668, 709, 756, 783, 811, 860, 901, 926, 935, 990, 1006, 1018, 1019, 1050, 1084, 1126, 1146, 1174, 1176, 1198, 1202, 1239, 1281, 1332, 1363, 1420, 1479, 1486, 1526, 1628, 1646, 2604, 3058, 3079, 3106, 3144, 3176, 3183, 3192, 3200, 3210
Zero-point energy: 100.2 kcal/mol
Entropy at 298.15 K (vibrations below 60 cm^-1 counted as 60): 413.0 J/(mol K)
Rotational constants (GHz): 2.324, 0.652, 0.566

## COC(=O)C(F)(F)C(C)(C)c1cnco1, C9H11F2NO3

Frequencies (harmonic, cm-1): 39, 50, 64, 94, 120, 152, 188, 201, 218, 233, 254, 271, 300, 316, 339, 344, 348, 375, 467, 496, 546, 611, 658, 704, 739, 764, 832, 852, 862, 925, 940, 975, 976, 998, 1035, 1086, 1119, 1146, 1150, 1167, 1181, 1186, 1214, 1232, 1264, 1268, 1309, 1354, 1362, 1408, 1430, 1481, 1494, 1497, 1500, 1504, 1511, 1523, 1550, 1633, 1813, 3056, 3059, 3068, 3135, 3140, 3152, 3154, 3157, 3190, 3276, 3284
Zero-point energy: 124.9 kcal/mol
Entropy at 298.15 K (vibrations below 60 cm^-1 counted as 60): 504.2 J/(mol K)
Rotational constants (GHz): 0.780, 0.647, 0.486